Isomers, calculated (gas phase, 298.15 K, ±2 kJ/mol)

C10H10O2

isomer: ΔH relative to the lowest isomer listed (kJ/mol)
C#CCOc1cccc(OC)c1: 301.4
C#Cc1cccc(OCCO)c1: 247.8
CC#Cc1ccc(CC(C)=O)o1: 236.6
Cc1ccc(C(=O)[C@H]2CO2)cc1: 158.9
C=C(/C=C\O)Oc1ccccc1: 157.5
O=CC/C=C\Oc1ccccc1: 157.0
C=COC(=O)Cc1ccccc1: 73.2
CC(=O)c1cccc(CC=O)c1: 53.6
CC(=O)Cc1ccc(C=O)cc1: 47.3
C=Cc1cccc(CC(=O)O)c1: 23.3
O=C1C[C@H](c2ccccc2)CO1: 7.7
O=C1CC[C@H](c2ccccc2)O1: 0.0

C11H12N2O2

CC(C)c1c[nH]c2cc([N+](=O)[O-])ccc12: 265.5
COc1ccc2c(NC(C)=O)c[nH]c2c1: 36.7
CC(=O)Oc1c[nH]c2cc(CN)ccc12: 33.5
CN(C)c1c[nH]c2cc(C(=O)O)ccc12: 17.7
COC(=O)c1c[nH]c2cc(CN)ccc12: 11.2
CC(=O)Nc1c[nH]c2cc(CO)ccc12: 7.6
CN(C)c1ccc2c(C(=O)O)c[nH]c2c1: 7.0
CC(=O)Nc1ccc2c(CO)c[nH]c2c1: 0.0

C4H6BF3O3

COC(=O)BCOC(F)(F)F: 401.5
CC(=O)OBCOC(F)(F)F: 218.7
OB(O)CO/C=C/C(F)(F)F: 107.1
OB(O)C1(OC(F)(F)F)CC1: 102.2
OB(O)[C@H]1C[C@H]1OC(F)(F)F: 100.6
OB(O)/C=C/OCC(F)(F)F: 98.5
C/C(=C/OC(F)(F)F)B(O)O: 60.5
C/C(=C/B(O)O)OC(F)(F)F: 52.2
OB(O)C/C(O)=C/C(F)(F)F: 40.5
O=C[C@H](CB(O)O)C(F)(F)F: 31.9
OB(O)/C=C(\O)CC(F)(F)F: 20.6
O=C(CB(O)O)CC(F)(F)F: 0.0

C6H7NO3

C#C[C@H]1C[C@H]([N+](=O)[O-])CO1: 296.1
CC(=O)CC#CC[N+](=O)[O-]: 257.2
O=N[C@H](O)Cc1ccco1: 106.8
N#C[C@](O)(C=O)C[C@H]1CO1: 23.7
O=C(Cc1ccco1)NO: 0.0

C12H12O4

CC(=O)C(=O)/C=C/[C@H](O)Oc1ccccc1: 154.4
CC(=O)OC(=O)CC(=O)Cc1ccccc1: 0.0

C5H8ClNO3S

C[S@](=O)/C=N\OC(=O)CCCl: 255.8
CS(=O)(=O)[C@H]1CC(=O)N(Cl)C1: 113.0
CS(=O)(=O)/C=N\C(=O)CCCl: 109.6
CS(=O)(=O)C[C@](O)(C#N)CCl: 75.8
CS(=O)(=O)[C@H]1C(=O)N[C@@H]1CCl: 64.2
CS(=O)(=O)N1C[C@H](Cl)CC1=O: 0.0